Binding of pairs of molecules, computed (isolated molecules, best geometry found, against the relaxed molecules far apart, ±0.1 kcal/mol):

{"pair": "CC(O)(O)S with FC(F)F (fluoroform)", "binding_energy_kcal_per_mol": 4.2}
{"pair": "C=CC[SiH2]CO with CS (methanethiol)", "binding_energy_kcal_per_mol": 4.6}